Computed bonds broken and formed (isolated molecules, 298.15 K, bond dissociation enthalpies in kJ/mol, ±3 kJ/mol)

Cc1ccc(C2(C)OCCO2)cc1 + chlorine, ClCl → CC1(c2ccc(Cl)cc2)OCCO1 + chloromethane, CCl; broken C-C in Cc1ccc(C2(C)OCCO2)cc1 432.3, Cl-Cl in chlorine, ClCl 242.0; formed C-Cl in CC1(c2ccc(Cl)cc2)OCCO1 406.5, C-Cl in chloromethane, CCl 349.7; ΔH 674.3 - 756.2 = -81.9 kJ/mol